Geometry and vibrations, computed (isolated molecules, Å, at the energy minimum):

C=C[C@@H]1C[C@@H]1[C@H]1CO1, C7H10O

Harmonic vibrations (cm^-1): 63, 77, 158, 220, 288, 310, 397, 519, 544, 698, 783, 800, 840, 867, 911, 937, 966, 988, 990, 1022, 1071, 1101, 1108, 1116, 1138, 1158, 1173, 1204, 1241, 1294, 1321, 1336, 1405, 1461, 1476, 1506, 1542, 1690, 3108, 3140, 3146, 3147, 3151, 3159, 3173, 3202, 3237, 3242
Zero-point energy: 96.4 kcal/mol
Entropy at 298.15 K (vibrations below 60 cm^-1 counted as 60): 370.6 J/(mol K)
Rotational constants (GHz): 3.762, 1.382, 1.190

18
C=C[C@@H]1C[C@@H]1[C@H]1CO1
C 1.5660 -0.0135 -2.0725
C 0.8622 0.8965 -1.3999
C 0.8583 1.0614 0.0725
C 1.2488 -0.0538 0.9941
C -0.1927 0.3768 0.9228
C -1.1757 -0.5301 0.2871
C -2.3572 -0.9981 1.0073
O -2.4668 0.0299 0.0177
H 1.5090 -0.0763 -3.1491
H 2.2196 -0.7111 -1.5666
H 0.2293 1.5837 -1.9506
H 1.1060 2.0603 0.4081
H 1.4916 -1.0075 0.5479
H 1.8097 0.1856 1.8839
H -0.5852 0.9510 1.7510
H -0.7931 -1.1471 -0.5186
H -2.8146 -1.9416 0.7388
H -2.5153 -0.6662 2.0260

C=C[C@@H]1C[C@H]1[C@@H]1CO1, C7H10O

Harmonic vibrations (cm^-1): 71, 94, 141, 200, 284, 304, 454, 542, 572, 651, 751, 824, 863, 894, 915, 934, 942, 993, 1015, 1054, 1075, 1090, 1106, 1118, 1132, 1148, 1166, 1181, 1229, 1288, 1328, 1343, 1412, 1448, 1468, 1509, 1530, 1691, 3111, 3126, 3140, 3151, 3154, 3160, 3166, 3207, 3241, 3245
Zero-point energy: 96.4 kcal/mol
Entropy at 298.15 K (vibrations below 60 cm^-1 counted as 60): 368.2 J/(mol K)
Rotational constants (GHz): 5.461, 1.182, 1.093

18
C=C[C@@H]1C[C@H]1[C@@H]1CO1
C 0.7031 -0.4118 -2.8368
C 1.0246 -0.5472 -1.5505
C 0.0645 -0.5798 -0.4242
C -1.3365 -0.0613 -0.5645
C -0.3302 0.7119 0.2435
C -0.4773 0.7694 1.7233
C 0.5018 0.1644 2.6242
O -0.7565 -0.4719 2.3725
H 1.4661 -0.3734 -3.6002
H -0.3268 -0.3435 -3.1592
H 2.0720 -0.6301 -1.2795
H 0.1734 -1.4113 0.2608
H -2.1031 -0.5852 -0.0136
H -1.6421 0.3523 -1.5128
H 0.0531 1.6164 -0.2105
H -1.0673 1.5966 2.1046
H 1.3570 -0.3424 2.1939
H 0.6241 0.5469 3.6289

C=C[C@@H]1C[C@H]1[C@H]1CO1, C7H10O

Harmonic vibrations (cm^-1): 65, 88, 146, 210, 265, 312, 431, 550, 578, 657, 755, 828, 858, 899, 915, 932, 935, 998, 1016, 1057, 1070, 1083, 1107, 1118, 1132, 1149, 1167, 1181, 1231, 1286, 1328, 1347, 1418, 1448, 1465, 1506, 1529, 1691, 3113, 3129, 3144, 3150, 3154, 3160, 3165, 3210, 3241, 3244
Zero-point energy: 96.4 kcal/mol
Entropy at 298.15 K (vibrations below 60 cm^-1 counted as 60): 368.9 J/(mol K)
Rotational constants (GHz): 6.932, 1.069, 1.039

18
C=C[C@@H]1C[C@H]1[C@H]1CO1
C 1.4202 -1.7132 -2.0942
C 1.6797 -1.0402 -0.9735
C 0.6858 -0.6653 0.0563
C -0.7912 -0.7129 -0.2059
C -0.1042 0.6155 -0.0944
C -0.3288 1.4697 1.1031
C -1.6640 1.6921 1.6561
O -0.7494 0.7872 2.2852
H 2.2019 -1.9277 -2.8078
H 0.4266 -2.0724 -2.3241
H 2.6974 -0.7170 -0.7822
H 0.9725 -0.8797 1.0782
H -1.4166 -1.0128 0.6215
H -1.1298 -1.0158 -1.1846
H 0.0564 1.1573 -1.0175
H 0.4248 2.2279 1.2889
H -2.5087 1.2164 1.1737
H -1.8727 2.5909 2.2211

CC(=O)COc1cccc(C(N)=O)c1, C10H11NO3

Harmonic vibrations (cm^-1): 43, 53, 56, 65, 119, 155, 161, 203, 279, 296, 360, 375, 402, 424, 444, 475, 516, 523, 555, 586, 608, 643, 699, 724, 766, 786, 823, 884, 889, 925, 933, 1003, 1013, 1020, 1082, 1094, 1105, 1111, 1154, 1176, 1234, 1279, 1289, 1319, 1358, 1371, 1393, 1401, 1465, 1470, 1480, 1498, 1532, 1630, 1643, 1653, 1757, 1775, 3048, 3056, 3114, 3119, 3168, 3193, 3210, 3221, 3222, 3598, 3728
Zero-point energy: 124.0 kcal/mol
Entropy at 298.15 K (vibrations below 60 cm^-1 counted as 60): 484.5 J/(mol K)
Rotational constants (GHz): 0.989, 0.518, 0.377

25
CC(=O)COc1cccc(C(N)=O)c1
C 0.2165 -2.6951 1.2249
C 0.4724 -2.4569 -0.2350
O 1.5708 -2.5427 -0.7380
C -0.7370 -2.1204 -1.1020
O -1.6749 -1.2953 -0.4418
C -1.2586 -0.0282 -0.1389
C -2.1449 0.7384 0.6167
C -1.7993 2.0318 0.9745
C -0.5726 2.5698 0.5953
C 0.3102 1.7996 -0.1488
C 1.6303 2.4059 -0.5166
N 2.6047 1.5354 -0.9071
O 1.8132 3.6080 -0.4837
C -0.0333 0.4990 -0.5302
H -0.1177 -1.7689 1.6930
H 1.1278 -3.0435 1.6997
H -0.5850 -3.4225 1.3526
H -0.3954 -1.6868 -2.0424
H -1.2670 -3.0482 -1.3172
H -3.0918 0.3055 0.9049
H -2.4894 2.6233 1.5589
H -0.2862 3.5748 0.8657
H 2.5502 0.5586 -0.6868
H 3.5163 1.9317 -1.0498
H 0.6406 -0.0735 -1.1480

C#C[C@@]1(S)C[C@@H](S(N)(=O)=O)C[C@@H](Cl)[C@H](C(F)(F)F)N1, C9H12ClF3N2O2S2

Harmonic vibrations (cm^-1): 34, 49, 53, 69, 73, 97, 116, 139, 157, 168, 181, 195, 226, 234, 249, 268, 292, 293, 319, 342, 366, 409, 419, 431, 448, 462, 482, 498, 523, 554, 563, 583, 600, 635, 662, 676, 687, 714, 754, 790, 829, 861, 877, 900, 932, 940, 963, 1014, 1068, 1086, 1100, 1117, 1137, 1149, 1158, 1179, 1186, 1206, 1231, 1237, 1259, 1290, 1298, 1319, 1336, 1380, 1383, 1394, 1403, 1412, 1484, 1505, 1516, 1594, 2165, 2695, 3039, 3054, 3066, 3085, 3110, 3124, 3129, 3457, 3538, 3550, 3651
Zero-point energy: 137.6 kcal/mol
Entropy at 298.15 K (vibrations below 60 cm^-1 counted as 60): 604.2 J/(mol K)
Rotational constants (GHz): 0.386, 0.222, 0.163

31
C#C[C@@]1(S)C[C@@H](S(N)(=O)=O)C[C@@H](Cl)[C@H](C(F)(F)F)N1
C -0.3610 3.1228 -2.1220
C -0.3013 1.9544 -1.8321
C -0.2599 0.5419 -1.4247
S -0.3211 -0.4089 -2.9875
C 1.0380 0.2814 -0.6386
C 0.9353 -0.9486 0.2588
S 2.5597 -1.6533 0.5030
N 2.9876 -2.1076 -1.0178
O 2.4031 -2.8410 1.2810
O 3.4351 -0.5992 0.9098
C 0.3835 -0.6196 1.6498
C -1.1023 -0.2739 1.7083
Cl -1.4301 0.2360 3.3934
C -1.5358 0.7772 0.6799
C -2.9785 1.2470 0.8668
F -3.4159 1.8645 -0.2414
F -3.1060 2.1125 1.8641
F -3.8056 0.2215 1.0924
N -1.4147 0.1377 -0.6309
H -0.4167 4.1499 -2.3873
H -0.2741 -1.6098 -2.3956
H 1.2656 1.1479 -0.0168
H 1.8447 0.1896 -1.3617
H 0.3582 -1.7454 -0.2120
H 3.0934 -3.1098 -1.0794
H 3.8046 -1.6087 -1.3385
H 0.9531 0.2190 2.0546
H 0.5412 -1.4678 2.3147
H -1.7098 -1.1590 1.5376
H -0.9224 1.6803 0.7608
H -2.2477 0.2691 -1.1887